Computed tautomers (isolated molecules, 298.15 K, ±0.4 to 0.8 kcal/mol)

tautomer A,tautomer B,ΔH (A to B) (kcal/mol),ΔG (A to B) (kcal/mol)
CCOc1c[nH]c(C(=O)OC)c1,CCOC1=CN=C(C(=O)OC)C1,16.1,15.9
CCOc1c[nH]c(C(=O)OC)c1,CCOC1=CC(C(=O)OC)N=C1,17.9,17.9
CCOc1c[nH]c(C(=O)OC)c1,CCOC1=CC(=C(O)OC)N=C1,23.9,24.0
CCOc1c[nH]c(OC(N)CO)n1,CCOc1cnc(OC(N)CO)[nH]1,4.6,3.9
CCOc1c[nH]nn1,CCOc1cnn[nH]1,1.6,1.7
CCOc1c[nH]nn1,CCOc1cn[nH]n1,-4.3,-4.2
CCOc1cc(C(=O)Oc2ccnc(S)c2)c(Br)[nH]1,CCOC1=CC(=C(O)Oc2cc[nH]c(=S)c2)C(Br)=N1,25.6,26.3
CCOc1cc(C(=O)Oc2ccnc(S)c2)c(Br)[nH]1,CCOc1cc(C(=O)Oc2cc[nH]c(=S)c2)c(Br)[nH]1,1.0,1.5
CCOc1cc(C(=O)Oc2ccnc(S)c2)c(Br)[nH]1,CCOC1=CC(C(=O)Oc2ccnc(S)c2)C(Br)=N1,14.3,14.5
CCOc1cc(C(=O)Oc2ccnc(S)c2)c(Br)[nH]1,CCOC1=CC(=C(O)Oc2ccnc(S)c2)C(Br)=N1,23.9,24.2
CCOc1cc(CC)ncn1,CC=C1C=C(OCC)NC=N1,25.2,24.2
CCOc1cc(Cc2nnn[nH]2)on1,CCOc1cc(Cc2nn[nH]n2)on1,0.3,0.1